**Computed conformers (isolated molecules, atoms numbered as in the SMILES, hydrogens last, from a machine-learned potential, ±0.1 kcal/mol)**

C=C/C=C(/C(C)=O)C(=O)B(O)O

| conformer | shape | energy above the lowest (kcal/mol) |
| --- | --- | --- |
| 1 | C1-C2-C3-C4 -179°; C3-C4-C5-C6 17°; C3-C4-C8-O9 -39°; C4-C8-B10-O11 -161°; C8-B10-O11-H20 -5°; hydrogen bond O11-H···O9 2.17 Å; hydrogen bond O12-H···O7 1.75 Å | 0.00 |
| 2 | C1-C2-C3-C4 -179°; C3-C4-C5-C6 -10°; C3-C4-C8-O9 -44°; C4-C8-B10-O11 -28°; C8-B10-O11-H20 -177° | 0.01 |
| 3 | C1-C2-C3-C4 179°; C3-C4-C5-C6 -164°; C3-C4-C8-O9 49°; C4-C8-B10-O11 2°; C8-B10-O11-H20 176°; hydrogen bond O12-H···O9 2.21 Å | 2.48 |
| 4 | C1-C2-C3-C4 -178°; C3-C4-C5-C6 166°; C3-C4-C8-O9 -56°; C4-C8-B10-O11 -12°; C8-B10-O11-H20 -2°; hydrogen bond O12-H···O9 2.29 Å | 4.97 |
| 5 | C1-C2-C3-C4 -37°; C3-C4-C5-C6 178°; C3-C4-C8-O9 129°; C4-C8-B10-O11 173°; C8-B10-O11-H20 1°; hydrogen bond O11-H···O9 2.27 Å | 4.99 |

C=C/C=C(/C(C)=O)C(=O)C(=C)C

| conformer | shape | energy above the lowest (kcal/mol) |
| --- | --- | --- |
| 1 | C1-C2-C3-C4 180°; C3-C4-C5-C6 174°; C3-C4-C8-O9 -108°; C4-C8-C10-C11 6° | 0.00 |
| 2 | C1-C2-C3-C4 -179°; C3-C4-C5-C6 -3°; C3-C4-C8-O9 -70°; C4-C8-C10-C11 -14° | 0.50 |
| 3 | C1-C2-C3-C4 179°; C3-C4-C5-C6 1°; C3-C4-C8-O9 63°; C4-C8-C10-C11 -170° | 2.32 |
| 4 | C1-C2-C3-C4 -180°; C3-C4-C5-C6 178°; C3-C4-C8-O9 -116°; C4-C8-C10-C11 -162° | 2.42 |

C=C/C=C(\C(C)=O)C(=O)C(F)F

| conformer | shape | energy above the lowest (kcal/mol) |
| --- | --- | --- |
| 1 | C1-C2-C3-C4 179°; C3-C4-C5-C6 -137°; C3-C4-C8-O9 -173°; C4-C8-C10-F11 56° | 0.00 |
| 2 | C1-C2-C3-C4 180°; C3-C4-C5-C6 -48°; C3-C4-C8-O9 -13°; C4-C8-C10-F11 -162° | 1.66 |
| 3 | C1-C2-C3-C4 -180°; C3-C4-C5-C6 137°; C3-C4-C8-O9 172°; C4-C8-C10-F11 -61° | 1.89 |
| 4 | C1-C2-C3-C4 180°; C3-C4-C5-C6 -133°; C3-C4-C8-O9 19°; C4-C8-C10-F11 -95° | 2.62 |
| 5 | C1-C2-C3-C4 -179°; C3-C4-C5-C6 79°; C3-C4-C8-O9 -4°; C4-C8-C10-F11 -73° | 3.01 |

C=C/C=C(\C(C)=O)C(=O)C1CC1

| conformer | shape | energy above the lowest (kcal/mol) |
| --- | --- | --- |
| 1 | C1-C2-C3-C4 -179°; C3-C4-C5-C6 -143°; C3-C4-C8-O9 -154°; C4-C8-C10-C11 159° | 0.00 |
| 2 | C1-C2-C3-C4 178°; C3-C4-C5-C6 -132°; C3-C4-C8-O9 156°; C4-C8-C10-C11 139° | 0.60 |
| 3 | C1-C2-C3-C4 -178°; C3-C4-C5-C6 124°; C3-C4-C8-O9 -22°; C4-C8-C10-C11 143° | 0.95 |
| 4 | C1-C2-C3-C4 -178°; C3-C4-C5-C6 72°; C3-C4-C8-O9 -11°; C4-C8-C10-C11 140° | 1.59 |